Calculated isomers (gas phase, 298.15 K, machine-learned potential, ±0.014 eV)

C15H29N2O3PS

isomer: ΔH relative to the lowest isomer listed (eV)
C[P@@](CS(N)(=O)=O)[C@H]1CC[C@H](C(=O)C[C@@H]2CCCCN2)CC1: 0.000
C[P@@](CS(N)(=O)=O)[C@H]1CC[C@@H](C(=O)C[C@H]2CCCCN2)CC1: 0.011
C[P@@](CS(N)(=O)=O)[C@H]1CC[C@H](C(=O)C[C@H]2CCCCN2)CC1: 0.079

C16H26ClN3O3Si

CCO/C(=C\NC(C)=O)c1c(Cl)cnc([Si](C)(C)C)c1NCCO: 0.000
CCO/C(=C/NC(C)=O)c1c(Cl)cnc([Si](C)(C)C)c1NCCO: 0.006